Computed bond dissociation enthalpy by substituent (isolated molecules, 298.15 K, machine-learned potential, ±0.6 kcal/mol)

substituent: molecule; product; bond dissociation enthalpy (kcal/mol)
ethynyl: C#Cc1cccc(S(=O)(=O)NCCl)c1; C#Cc1cc[c]c(S(=O)(=O)NCCl)c1 + [H]; 114.6
chloro: O=S(=O)(NCCl)c1cccc(Cl)c1; O=S(=O)(NCCl)c1[c]ccc(Cl)c1 + [H]; 115.0
fluoro: O=S(=O)(NCCl)c1cccc(F)c1; O=S(=O)(NCCl)c1[c]ccc(F)c1 + [H]; 115.2
cyclopropyl: O=S(=O)(NCCl)c1cccc(C2CC2)c1; O=S(=O)(NCCl)c1[c]ccc(C2CC2)c1 + [H]; 115.2
methoxy: COc1cccc(S(=O)(=O)NCCl)c1; COc1cc[c]c(S(=O)(=O)NCCl)c1 + [H]; 115.7